## Bond strengths (calculated, isolated molecules, 298.15 K, some bonds left out, ±2 kJ/mol)

### CC(=O)ON1CCN(Cc2ccccc2)CC1

| bond | radicals formed | bond dissociation enthalpy (kJ/mol) |
| --- | --- | --- |
| N-O | CC([O])=O + c1ccc(CN2CC[N]CC2)cc1 | 230.9 |
| C-O | C[C]=O (acetyl radical) + [O]N1CCN(Cc2ccccc2)CC1 | 279.2 |
| C-N | CC(=O)ON1CC[N]CC1 + [CH2]c1ccccc1 (benzyl radical) | 294.7 |
| C-H | CC(=O)ON1CCN([CH]c2ccccc2)CC1 + [H] (hydrogen atom) | 355.5 |
| C-C | [CH3] (methyl radical) + O=[C]ON1CCN(Cc2ccccc2)CC1 | 383.9 |
| C-H | CC(=O)ON1C[CH]N(Cc2ccccc2)CC1 + [H] (hydrogen atom) | 393.0 |
| C-C | [CH2]N1CCN(OC(C)=O)CC1 + [c]1ccccc1 (phenyl radical) | 401.5 |
| C-H | CC(=O)ON1[CH]CN(Cc2ccccc2)CC1 + [H] (hydrogen atom) | 403.7 |
| C-H | [CH2]C(=O)ON1CCN(Cc2ccccc2)CC1 + [H] (hydrogen atom) | 411.8 |
| C-H | CC(=O)ON1CCN(Cc2c[c]ccc2)CC1 + [H] (hydrogen atom) | 470.5 |
| C-H | CC(=O)ON1CCN(Cc2[c]cccc2)CC1 + [H] (hydrogen atom) | 471.6 |
| C-H | CC(=O)ON1CCN(Cc2cc[c]cc2)CC1 + [H] (hydrogen atom) | 472.0 |

### CC(=O)ON1CCN(F)CC1

| bond | radicals formed | bond dissociation enthalpy (kJ/mol) |
| --- | --- | --- |
| N-O | CC([O])=O + FN1CC[N]CC1 | 225.9 |
| C-O | C[C]=O (acetyl radical) + [O]N1CCN(F)CC1 | 280.7 |
| F-N | CC(=O)ON1CC[N]CC1 + [F] (fluorine atom) | 299.6 |
| C-C | [CH3] (methyl radical) + O=[C]ON1CCN(F)CC1 | 385.8 |
| C-H | CC(=O)ON1[CH]CN(F)CC1 + [H] (hydrogen atom) | 403.4 |
| C-H | CC(=O)ON1C[CH]N(F)CC1 + [H] (hydrogen atom) | 408.4 |
| C-H | [CH2]C(=O)ON1CCN(F)CC1 + [H] (hydrogen atom) | 412.1 |

### CC(=O)ON1CCN(N(C)C)CC1

| bond | radicals formed | bond dissociation enthalpy (kJ/mol) |
| --- | --- | --- |
| N-O | CC([O])=O + CN(C)N1CC[N]CC1 | 227.8 |
| N-N | CC(=O)ON1CC[N]CC1 + C[N]C | 240.1 |
| C-N | C[N]N1CCN(OC(C)=O)CC1 + [CH3] (methyl radical) | 265.3 |
| C-O | C[C]=O (acetyl radical) + CN(C)N1CCN([O])CC1 | 275.8 |
| C-C | [CH3] (methyl radical) + CN(C)N1CCN(O[C]=O)CC1 | 382.3 |
| C-H | [CH2]N(C)N1CCN(OC(C)=O)CC1 + [H] (hydrogen atom) | 385.5 |
| C-H | CC(=O)ON1C[CH]N(N(C)C)CC1 + [H] (hydrogen atom) | 390.5 |
| C-H | CC(=O)ON1[CH]CN(N(C)C)CC1 + [H] (hydrogen atom) | 401.6 |
| C-H | [CH2]C(=O)ON1CCN(N(C)C)CC1 + [H] (hydrogen atom) | 408.5 |

### CC(=O)ON1CCN(S(C)(=O)=O)CC1

| bond | radicals formed | bond dissociation enthalpy (kJ/mol) |
| --- | --- | --- |
| N-O | CC([O])=O + CS(=O)(=O)N1CC[N]CC1 | 231.5 |
| C-O | C[C]=O (acetyl radical) + CS(=O)(=O)N1CCN([O])CC1 | 281.0 |
| N-S | CC(=O)ON1CC[N]CC1 + C[S](=O)=O | 303.4 |
| C-S | CC(=O)ON1CCN([S](=O)=O)CC1 + [CH3] (methyl radical) | 310.3 |
| C-C | [CH3] (methyl radical) + CS(=O)(=O)N1CCN(O[C]=O)CC1 | 387.5 |
| C-H | CC(=O)ON1C[CH]N(S(C)(=O)=O)CC1 + [H] (hydrogen atom) | 400.0 |
| C-H | CC(=O)ON1[CH]CN(S(C)(=O)=O)CC1 + [H] (hydrogen atom) | 405.5 |
| C-H | [CH2]C(=O)ON1CCN(S(C)(=O)=O)CC1 + [H] (hydrogen atom) | 412.0 |
| C-H | [CH2]S(=O)(=O)N1CCN(OC(C)=O)CC1 + [H] (hydrogen atom) | 433.3 |

### CC(=O)ON1CCNCC1

| bond | radicals formed | bond dissociation enthalpy (kJ/mol) |
| --- | --- | --- |
| N-O | CC([O])=O + C1CNCC[N]1 | 225.4 |
| C-O | C[C]=O (acetyl radical) + [O]N1CCNCC1 | 276.5 |
| C-C | [CH3] (methyl radical) + O=[C]ON1CCNCC1 | 382.9 |
| C-H | CC(=O)ON1C[CH]NCC1 + [H] (hydrogen atom) | 387.6 |
| N-H | CC(=O)ON1CC[N]CC1 + [H] (hydrogen atom) | 399.2 |
| C-H | CC(=O)ON1[CH]CNCC1 + [H] (hydrogen atom) | 402.6 |
| C-H | [CH2]C(=O)ON1CCNCC1 + [H] (hydrogen atom) | 410.3 |

### CC(C)(C)N1CCN(Br)CC1

| bond | radicals formed | bond dissociation enthalpy (kJ/mol) |
| --- | --- | --- |
| Br-N | CC(C)(C)N1CC[N]CC1 + [Br] (bromine atom) | 205.3 |
| C-N | C[C](C)C (tert-butyl radical) + BrN1CC[N]CC1 | 321.5 |
| C-C | [CH3] (methyl radical) + C[C](C)N1CCN(Br)CC1 | 340.0 |
| C-H | CC(C)(C)N1[CH]CN(Br)CC1 + [H] (hydrogen atom) | 384.4 |
| C-H | [CH2]C(C)(C)N1CCN(Br)CC1 + [H] (hydrogen atom) | 423.9 |